## Enthalpies of homolysis, calculated (isolated molecules, 298.15 K, machine-learned potential, ±0.5 kcal/mol)

### CC=C(C)O

bond: radicals formed | enthalpy of homolysis (kcal/mol)
C-H: C[C]=C(C)O + [H] | 110.3
C-O: C[C]=CC + [OH] | 108.9
C-C: CC=[C]O + [CH3] | 102.5
C-C: [CH3] + [CH]=C(C)O | 102.3
C-H: [CH2]C(O)=CC + [H] | 88.5
C-H: [CH2]C=C(C)O + [H] | 85.2
O-H: CC=C(C)[O] + [H] | 80.8

### C=CCC(C#CC)=NO

C-C: C=CC[C]=NO + [C]#CC | 131.0
C-C: [C]#CC(CC=C)=NO + [CH3] | 125.7
C-H: [CH]=CCC(C#CC)=NO + [H] | 111.4
C-H: C=[C]CC(C#CC)=NO + [H] | 108.5
C-H: [CH2]C#CC(CC=C)=NO + [H] | 88.5
C-C: [CH]=C + [CH2]C(C#CC)=NO | 87.8
O-H: C=CCC(C#CC)=N[O] + [H] | 84.8
C-H: C=C[CH]C(C#CC)=NO + [H] | 78.1
C-C: [CH2]C=C + CC#C[C]=NO | 77.4
N-O: C=CCC(=[N])C#CC + [OH] | 63.9

### CC(=O)NCSCCN

N-H: CC(=O)[N]CSCCN + [H] | 107.7
N-H: CC(=O)NCSCC[NH] + [H] | 100.5
C-H: [CH2]C(=O)NCSCCN + [H] | 98.4
C-N: C[C]=O + [NH]CSCCN | 97.1
C-H: CC(=O)NCS[CH]CN + [H] | 94.5
C-N: CC([NH])=O + [CH2]SCCN | 89.8
C-H: CC(=O)N[CH]SCCN + [H] | 89.6
C-C: [CH3] + NCCSCN[C]=O | 88.0
C-H: CC(=O)NCSC[CH]N + [H] | 87.8
C-N: [CH2]CSCNC(C)=O + [NH2] | 85.2
C-S: CC(=O)NC[S] + [CH2]CN | 77.0
C-C: [CH2]SCNC(C)=O + [CH2]N | 76.9
C-S: [CH2]NC(C)=O + NCC[S] | 68.8

### NC(=O)C1(O)CCC1F

C-F: NC(=O)C1(O)[CH]CC1 + [F] | 116.0
N-H: [NH]C(=O)C1(O)CCC1F + [H] | 113.0
O-H: NC(=O)C1([O])CCC1F + [H] | 103.9
C-H: NC(=O)C1(O)[CH]CC1F + [H] | 102.0
C-N: [NH2] + O=[C]C1(O)CCC1F | 101.8
C-H: NC(=O)C1(O)C[CH]C1F + [H] | 101.4
C-H: NC(=O)C1(O)CC[C]1F + [H] | 100.3
C-O: NC(=O)[C]1CCC1F + [OH] | 95.0
C-C: N[C]=O + O[C]1CCC1F | 86.4

### COC(=O)CP(C)(C)=O

C-H: [CH2]P(C)(=O)CC(=O)OC + [H] | 103.1
C-O: C[O] + CP(C)(=O)C[C]=O | 101.1
C-H: [CH2]OC(=O)CP(C)(C)=O + [H] | 99.6
C-H: COC(=O)[CH]P(C)(C)=O + [H] | 97.3
C-C: CO[C]=O + [CH2]P(C)(C)=O | 94.1
C-O: [CH3] + CP(C)(=O)CC([O])=O | 88.2
C-P: COC(=O)C[P](C)=O + [CH3] | 87.3
C-P: [CH2]C(=O)OC + C[P](C)=O | 81.8

### C#CCC(N)C=O

C-H: [C]#CCC(N)C=O + [H] | 133.2
C-C: [C]#C + [CH2]C(N)C=O | 125.5
N-H: C#CCC([NH])C=O + [H] | 101.4
C-H: C#C[CH]C(N)C=O + [H] | 89.3
C-H: C#CCC(N)[C]=O + [H] | 88.7
C-N: C#CC[CH]C=O + [NH2] | 78.5
C-C: C#CC[CH]N + [CH]=O | 76.3
C-H: C#CC[C](N)C=O + [H] | 73.8
C-C: C#C[CH2] + N[CH]C=O | 53.9

### CC#CC1CCO1

C-C: [CH3] + [C]#CC1CCO1 | 125.8
C-C: [C]#CC + [CH]1CCO1 | 119.7
C-H: CC#CC1[CH]CO1 + [H] | 102.7
C-H: CC#CC1C[CH]O1 + [H] | 95.4
C-H: [CH2]C#CC1CCO1 + [H] | 90.9
C-H: CC#C[C]1CCO1 + [H] | 83.9

### O=C=CCC(F)(F)F

C-F: O=C=CC[C](F)F + [F] | 127.6
C-H: O=C=[C]CC(F)(F)F + [H] | 103.2
C-C: [CH]=C=O + [CH2]C(F)(F)F | 94.4
C-H: O=C=C[CH]C(F)(F)F + [H] | 90.5
C-C: [CH2]C=C=O + F[C](F)F | 89.1